Computed torsional energies (gas phase, the rest relaxed at each angle, atoms numbered as in the SMILES, hydrogens last, ±0.1 kcal/mol):

FC(F)[C@@H]1C=CCCC1:

| F1-C2-C4-C5 angle (degrees) | torsional energy (kcal/mol) |
| --- | --- |
| 0 | 6.3 |
| 30 | 4.0 |
| 60 | 0.9 |
| 90 | 2.2 |
| 120 | 4.6 |
| 150 | 2.6 |
| 180 | 0.0 |
| 210 | 2.0 |
| 240 | 4.8 |
| 270 | 2.8 |
| 300 | 0.7 |
| 330 | 3.1 |

c1coc([C@@H]2C[C@@H]2c2ccncc2)c1:

| O3-C4-C5-C6 angle (degrees) | torsional energy (kcal/mol) |
| --- | --- |
| 0 | 0.7 |
| 30 | 0.7 |
| 60 | 2.7 |
| 90 | 3.9 |
| 120 | 1.0 |
| 150 | 0.3 |
| 180 | 0.5 |
| 210 | 1.2 |
| 240 | 1.6 |
| 270 | 1.4 |
| 300 | 0.7 |
| 330 | 0.1 |

O=[N+]([O-])CCCl:

| N2-C4-C5-Cl6 angle (degrees) | torsional energy (kcal/mol) |
| --- | --- |
| 0 | 6.6 |
| 30 | 3.5 |
| 60 | 0.0 |
| 90 | 1.1 |
| 120 | 4.3 |
| 150 | 2.2 |
| 180 | 0.5 |
| 210 | 2.2 |
| 240 | 4.3 |
| 270 | 1.1 |
| 300 | 0.0 |
| 330 | 3.5 |

FCCF:

| F1-C2-C3-F4 angle (degrees) | torsional energy (kcal/mol) |
| --- | --- |
| 0 | 7.5 |
| 30 | 4.2 |
| 60 | 0.3 |
| 90 | 0.8 |
| 120 | 2.8 |
| 150 | 1.9 |
| 180 | 0.8 |
| 210 | 1.9 |
| 240 | 2.8 |
| 270 | 0.8 |
| 300 | 0.3 |
| 330 | 4.2 |